## Conformers, calculated (isolated molecules, atoms numbered as in the SMILES, hydrogens last, ±0.1 kcal/mol)

### C[C@H](C(=O)O)c1cccnc1

conformer	shape	energy above the lowest (kcal/mol)
1	C1-C2-C3-O4 -33°; C2-C3-O5-H16 177°; C1-C2-C6-C7 65°	0.00
2	C1-C2-C3-O4 127°; C2-C3-O5-H16 -179°; C1-C2-C6-C7 53°	1.18
3	C1-C2-C3-O4 133°; C2-C3-O5-H16 -178°; C1-C2-C6-C7 -124°	1.57
4	C1-C2-C3-O4 -94°; C2-C3-O5-H16 -177°; C1-C2-C6-C7 -118°	1.67

### O/C=C/c1ccc(C(F)(F)F)cc1

conformer	shape	energy above the lowest (kcal/mol)
1	H14-O1-C2-C3 -2°; C2-C3-C4-C5 -18°; C6-C7-C8-F9 27°	0.00
2	H14-O1-C2-C3 177°; C2-C3-C4-C5 -19°; C6-C7-C8-F9 148°	0.95

### O/C=C\c1ccc(C(F)(F)F)cc1

conformer	shape	energy above the lowest (kcal/mol)
1	H14-O1-C2-C3 -6°; C2-C3-C4-C5 -41°; C6-C7-C8-F9 145°	0.00
2	H14-O1-C2-C3 -180°; C2-C3-C4-C5 0°; C6-C7-C8-F9 -20°	0.13

### CC(C)(C)[C@H]1C[C@H](O)NC[C@H]1C(=O)Cc1ccccc1

conformer	shape	energy above the lowest (kcal/mol)
1	C1-C2-C5-C6 -53°; C6-C7-O8-H34 -40°; C10-C11-C12-O13 98°; C11-C12-C14-C15 -81°; C12-C14-C15-C16 -68°; C2 on C5 equatorial; O8 on C7 axial; C12 on C11 axial	0.00
2	C1-C2-C5-C6 67°; C6-C7-O8-H34 60°; C10-C11-C12-O13 -132°; C11-C12-C14-C15 -98°; C12-C14-C15-C16 -57°; C2 on C5 equatorial; O8 on C7 axial; C12 on C11 axial	1.39
3	C1-C2-C5-C6 63°; C6-C7-O8-H34 170°; C10-C11-C12-O13 -118°; C11-C12-C14-C15 -169°; C12-C14-C15-C16 -97°; C2 on C5 equatorial; O8 on C7 axial; C12 on C11 axial	1.88
4	C1-C2-C5-C6 66°; C6-C7-O8-H34 171°; C10-C11-C12-O13 91°; C11-C12-C14-C15 169°; C12-C14-C15-C16 -65°; C2 on C5 equatorial; O8 on C7 axial; C12 on C11 axial	2.30
5	C1-C2-C5-C6 -65°; C6-C7-O8-H34 -177°; C10-C11-C12-O13 64°; C11-C12-C14-C15 65°; C12-C14-C15-C16 68°	3.96

### CC(C)(C)[C@H]1C[C@@H](O)NC[C@H]1C(=O)Cc1ccccc1

conformer	shape	energy above the lowest (kcal/mol)
1	C1-C2-C5-C6 62°; C6-C7-O8-H34 173°; C10-C11-C12-O13 84°; C11-C12-C14-C15 -74°; C12-C14-C15-C16 -71°; C2 on C5 equatorial; O8 on C7 equatorial; C12 on C11 axial	0.00
2	C1-C2-C5-C6 -53°; C6-C7-O8-H34 64°; C10-C11-C12-O13 97°; C11-C12-C14-C15 -81°; C12-C14-C15-C16 111°; C2 on C5 equatorial; O8 on C7 equatorial; C12 on C11 axial	0.85
3	C1-C2-C5-C6 59°; C6-C7-O8-H34 171°; C10-C11-C12-O13 63°; C11-C12-C14-C15 -176°; C12-C14-C15-C16 112°; C2 on C5 equatorial; O8 on C7 equatorial; C12 on C11 axial; hydrogen bond N9-H···O13 2.28 Å	1.33
4	C1-C2-C5-C6 -176°; C6-C7-O8-H34 65°; C10-C11-C12-O13 -132°; C11-C12-C14-C15 -94°; C12-C14-C15-C16 126°; C2 on C5 equatorial; O8 on C7 equatorial; C12 on C11 axial	2.85
5	C1-C2-C5-C6 -179°; C6-C7-O8-H34 66°; C10-C11-C12-O13 -119°; C11-C12-C14-C15 171°; C12-C14-C15-C16 -109°; C2 on C5 equatorial; O8 on C7 equatorial; C12 on C11 axial	3.43

### CC(C)(C)[C@H]1C[C@@H](O)NC[C@@H]1C(=O)Cc1ccccc1

conformer	shape	energy above the lowest (kcal/mol)
1	C1-C2-C5-C6 -70°; C6-C7-O8-H34 174°; C10-C11-C12-O13 -66°; C11-C12-C14-C15 -65°; C12-C14-C15-C16 103°; C2 on C5 equatorial; O8 on C7 equatorial; C12 on C11 equatorial	0.00
2	C1-C2-C5-C6 65°; C6-C7-O8-H34 166°; C10-C11-C12-O13 -92°; C11-C12-C14-C15 87°; C12-C14-C15-C16 -107°	0.15
3	C1-C2-C5-C6 170°; C6-C7-O8-H34 66°; C10-C11-C12-O13 -66°; C11-C12-C14-C15 -68°; C12-C14-C15-C16 104°; C2 on C5 equatorial; O8 on C7 equatorial; C12 on C11 equatorial	0.17
4	C1-C2-C5-C6 64°; C6-C7-O8-H34 165°; C10-C11-C12-O13 -89°; C11-C12-C14-C15 30°; C12-C14-C15-C16 -90°	1.07